## Tautomers, calculated (gas phase, 298.15 K, from a machine-learned potential, ±0.3 kcal/mol)

tautomer A: tautomer B | ΔH (A to B) (kcal/mol) | ΔG (A to B) (kcal/mol)
C=C1NC(Br)=CS1: Cc1nc(Br)cs1 | -23.5 | -23.7
C=NOC(O)=CBr: C=NOC(=O)CBr | -19.1 | -19.1
N#CCC=C(N)S: N#CCCC(N)=S | -14.4 | -13.8
N#CCCC(=N)S: N#CCCC(N)=S | -8.2 | -7.4